## Calculated electron affinities of radicals (gas phase, 298.15 K, machine-learned potential, ±2 kJ/mol)

radical: anion, electron affinity (kJ/mol)
- [NH]CNC(=O)OCC1CC1: [NH-]CNC(=O)OCC1CC1, 135.8
- c1c(CC2CCCC3CCSCC3C[N]2)nnc2nn[nH]c12: c1c(CC2CCCC3CCSCC3C[N-]2)nnc2nn[nH]c12, 164.4
- CN(C)c1ccncc1[NH]: CN(C)c1ccncc1[NH-], 169.1
- N#C[CH]OCCl: N#C[CH-]OCCl, 169.6
- CS[C](O)C(=O)OC[N+](=O)[O-]: CS[C-](O)C(=O)OC[N+](=O)[O-], 195.8
- [O]Cc1cccc2ccccc12: [O-]Cc1cccc2ccccc12, 217.2
- CC(=O)O[CH]S(=O)(=O)NCS: CC(=O)O[CH-]S(=O)(=O)NCS, 224.2
- [CH2]C(=O)OCOc1cccc(C(C)(C)C)c1: [CH2-]C(=O)OCOc1cccc(C(C)(C)C)c1, 224.7
- [NH][SiH2]OCCN: [NH-][SiH2]OCCN, 237.0
- NC[N]C(=O)OCC1CC1: NC[N-]C(=O)OCC1CC1, 273.0
- [CH2]C(=O)OCS(=O)(=O)NCS: [CH2-]C(=O)OCS(=O)(=O)NCS, 278.0
- CC(=O)OCS(=O)(=O)NC[S]: CC(=O)OCS(=O)(=O)NC[S-], 293.0
- CC(=O)OCS(=O)(=O)[N]CS: CC(=O)OCS(=O)(=O)[N-]CS, 334.9
- [C]#Cc1cnc(CC)cn1: [C-]#Cc1cnc(CC)cn1, 340.2
- [O]B(O)C(Br)Oc1n[nH]c(Oc2nnno2)n1: [O-]B(O)C(Br)Oc1n[nH]c(Oc2nnno2)n1, 361.7
- OB(O)C(Br)OC1=N[N]C(Oc2nnno2)=N1: OB(O)C(Br)Oc1n[n-]c(Oc2nnno2)n1, 380.0
- c1c(CC2CCCC3CCSCC3CN2)nnc2c1[N]N=N2: c1c(CC2CCCC3CCSCC3CN2)nnc2nn[n-]c12, 428.7